Calculated conformers of COC(=O)n1cnc(NC(=O)[C@]2(NC(C)=O)C[C@H](C#N)C[C@@H]2Cl)n1 (gas phase, atoms numbered as in the SMILES, hydrogens last, machine-learned potential, ±0.1 kcal/mol):

| conformer | shape | ΔE (kcal/mol) |
| --- | --- | --- |
| 1 | C1-O2-C3-O4 -1°; O2-C3-N5-C6 179°; N7-C8-N9-C10 -180°; C8-N9-C10-O11 3°; N9-C10-C12-N13 -64°; hydrogen bond N9-H···O16 1.93 Å | 0.00 |
| 2 | C1-O2-C3-O4 0°; O2-C3-N5-C6 2°; N7-C8-N9-C10 -168°; C8-N9-C10-O11 166°; N9-C10-C12-N13 -47°; hydrogen bond N13-H···N24 2.13 Å | 0.72 |
| 3 | C1-O2-C3-O4 0°; O2-C3-N5-C6 179°; N7-C8-N9-C10 37°; C8-N9-C10-O11 0°; N9-C10-C12-N13 -67°; hydrogen bond N9-H···O16 1.91 Å | 1.26 |